Reaction enthalpies from bond strengths, calculated (gas phase, 298.15 K, bond dissociation enthalpies in kJ/mol, ±2 kJ/mol)

C#Cc1cccc(Cl)c1 + chlorine (ClCl) → ClC#Cc1cccc(Cl)c1 + hydrogen chloride (Cl)
Broken: C-H in C#Cc1cccc(Cl)c1 550.4, Cl-Cl in chlorine (ClCl) 242.0
Formed: C-Cl in ClC#Cc1cccc(Cl)c1 452.3, H-Cl in hydrogen chloride (Cl) 431.1
ΔH = 792.4 - 883.4 = -91.0 kJ/mol